Enthalpies of isomers, calculated (gas phase, 298.15 K, from a machine-learned potential, ±0.2 kcal/mol)

**C8H15NO3**

| isomer | relative enthalpy (kcal/mol) |
| --- | --- |
| CO/C(CCO)=N/CCC(C)=O | 0.0 |
| CO/C(CCO)=N\CCC(C)=O | 1.7 |

**C10H16F2O**

| isomer | relative enthalpy (kcal/mol) |
| --- | --- |
| C=CO[C@@H](/C=C/C(F)F)C(C)(C)C | 0.0 |
| C=CO[C@@H](/C=C\C(F)F)C(C)(C)C | 1.5 |